Bond lengths and angles, calculated (gas phase, atoms numbered as in the SMILES, hydrogens last):

**c1ccc2c(c1)ccc1nnccc12**

bond: length (Å)
- C1:C2: 1.403
- C2:C3: 1.378
- C3:C4: 1.407
- C4:C5: 1.412
- C5:C6: 1.408
- C5:C7: 1.437
- C7:C8: 1.353
- C8:C9: 1.433
- C9:N10: 1.354
- N10:N11: 1.310
- N11:C12: 1.347
- C12:C13: 1.378
- C13:C14: 1.396
- C6:C1: 1.377
- C14:C9: 1.410
- C14:C4: 1.449

angle: value (degrees)
- C2-C1-C6: 119.9
- C1-C2-C3: 120.2
- C2-C3-C4: 120.8
- C3-C4-C5: 118.9
- C3-C4-C14: 122.5
- C5-C4-C14: 118.6
- C4-C5-C6: 119.3
- C4-C5-C7: 120.0
- C6-C5-C7: 120.6
- C5-C6-C1: 120.8
- C5-C7-C8: 121.4
- C7-C8-C9: 120.1
- C8-C9-N10: 116.2
- C8-C9-C14: 120.4

**CN(CCl)[C@]1(C(N)=O)CCNC[C@H]2CCCC[C@H]2C1**

bond: length (Å)
- C1-N2: 1.455
- N2-C3: 1.366
- C3-Cl4: 1.963
- N2-C5: 1.480
- C5-C6: 1.551
- C6-N7: 1.351
- C6=O8: 1.219
- C5-C9: 1.534
- C9-C10: 1.534
- C10-N11: 1.464
- N11-C12: 1.462
- C12-C13: 1.527
- C13-C14: 1.529
- C14-C15: 1.534
- C15-C16: 1.536
- C16-C17: 1.520
- C17-C18: 1.539
- C18-C19: 1.534
- C19-C5: 1.533
- C18-C13: 1.555

angle: value (degrees)
- C1-N2-C3: 115.0
- C1-N2-C5: 117.2
- C3-N2-C5: 123.8
- N2-C3-Cl4: 115.7
- N2-C5-C6: 110.5
- N2-C5-C9: 110.7
- N2-C5-C19: 108.2
- C6-C5-C9: 107.4
- C6-C5-C19: 108.3
- C9-C5-C19: 111.8
- C5-C6-N7: 115.6
- C5-C6-O8: 121.9
- N7-C6-O8: 122.5
- C5-C9-C10: 114.6

**CN(CCl)[C@]1(C(N)=O)CCNC[C@H]2CCCC[C@@H]2C1**

bond: length (Å)
- C1-N2: 1.458
- N2-C3: 1.400
- C3-Cl4: 1.869
- N2-C5: 1.479
- C5-C6: 1.549
- C6-N7: 1.356
- C6=O8: 1.218
- C5-C9: 1.536
- C9-C10: 1.522
- C10-N11: 1.460
- N11-C12: 1.466
- C12-C13: 1.531
- C13-C14: 1.546
- C14-C15: 1.523
- C15-C16: 1.533
- C16-C17: 1.539
- C17-C18: 1.528
- C18-C19: 1.539
- C19-C5: 1.546
- C18-C13: 1.538

angle: value (degrees)
- C1-N2-C3: 114.1
- C1-N2-C5: 119.2
- C3-N2-C5: 117.2
- N2-C3-Cl4: 116.5
- N2-C5-C6: 107.8
- N2-C5-C9: 114.9
- N2-C5-C19: 108.9
- C6-C5-C9: 107.2
- C6-C5-C19: 104.6
- C9-C5-C19: 112.9
- C5-C6-N7: 115.2
- C5-C6-O8: 122.4
- N7-C6-O8: 122.2
- C5-C9-C10: 118.5

**CN(CCl)[C@]1(C(N)=O)CCNC[C@@H]2CCCC[C@@H]2C1**

bond: length (Å)
- C1-N2: 1.456
- N2-C3: 1.403
- C3-Cl4: 1.862
- N2-C5: 1.484
- C5-C6: 1.550
- C6-N7: 1.355
- C6=O8: 1.217
- C5-C9: 1.537
- C9-C10: 1.537
- C10-N11: 1.458
- N11-C12: 1.451
- C12-C13: 1.537
- C13-C14: 1.528
- C14-C15: 1.524
- C15-C16: 1.524
- C16-C17: 1.525
- C17-C18: 1.533
- C18-C19: 1.538
- C19-C5: 1.539
- C18-C13: 1.534

angle: value (degrees)
- C1-N2-C3: 113.0
- C1-N2-C5: 120.5
- C3-N2-C5: 116.8
- N2-C3-Cl4: 115.6
- N2-C5-C6: 107.5
- N2-C5-C9: 114.4
- N2-C5-C19: 108.8
- C6-C5-C9: 108.0
- C6-C5-C19: 105.7
- C9-C5-C19: 112.0
- C5-C6-N7: 115.2
- C5-C6-O8: 122.4
- N7-C6-O8: 122.3
- C5-C9-C10: 117.7

**C(=C/C1CCCCC1)/c1cccc2c1CC2**

bond: length (Å)
- C1=C2: 1.340
- C2-C3: 1.499
- C3-C4: 1.537
- C4-C5: 1.527
- C5-C6: 1.525
- C6-C7: 1.525
- C7-C8: 1.526
- C1-C9: 1.473
- C9:C10: 1.407
- C10:C11: 1.394
- C11:C12: 1.399
- C12:C13: 1.382
- C13:C14: 1.391
- C14-C15: 1.520
- C15-C16: 1.571
- C8-C3: 1.538
- C14:C9: 1.391
- C16-C13: 1.517

angle: value (degrees)
- C2-C1-C9: 127.8
- C1-C2-C3: 126.9
- C2-C3-C4: 111.9
- C2-C3-C8: 110.8
- C4-C3-C8: 109.6
- C3-C4-C5: 112.6
- C4-C5-C6: 111.1
- C5-C6-C7: 110.9
- C6-C7-C8: 111.0
- C7-C8-C3: 112.9
- C1-C9-C10: 119.5
- C1-C9-C14: 126.1
- C10-C9-C14: 114.3
- C9-C10-C11: 122.9

**C(=C\C1CCCCC1)/c1cccc2c1CC2**

bond: length (Å)
- C1=C2: 1.339
- C2-C3: 1.494
- C3-C4: 1.532
- C4-C5: 1.525
- C5-C6: 1.524
- C6-C7: 1.524
- C7-C8: 1.525
- C1-C9: 1.461
- C9:C10: 1.405
- C10:C11: 1.396
- C11:C12: 1.397
- C12:C13: 1.385
- C13:C14: 1.386
- C14-C15: 1.517
- C15-C16: 1.572
- C8-C3: 1.532
- C14:C9: 1.393
- C16-C13: 1.517

angle: value (degrees)
- C2-C1-C9: 125.7
- C1-C2-C3: 124.5
- C2-C3-C4: 110.9
- C2-C3-C8: 111.1
- C4-C3-C8: 110.0
- C3-C4-C5: 111.8
- C4-C5-C6: 111.2
- C5-C6-C7: 110.9
- C6-C7-C8: 111.2
- C7-C8-C3: 111.7
- C1-C9-C10: 120.5
- C1-C9-C14: 125.2
- C10-C9-C14: 114.3
- C9-C10-C11: 122.8